Computed positions (Å), displacements from the relaxed shape (Å), forces (eV/Å, ±0.009) and work on the way back, half of force times distance (eV), distorted molecules. Atoms in the order of the SMILES, hydrogens last

CO/C(CN(C)C)=N\O

C1: at (-0.124, 2.279, 0.899); moved by (0.075, 0.056, 0.059); force (-2.131, -5.908, -4.659); work (0.383)
O2: at (-0.412, 0.985, 1.545); moved by (0.061, -0.093, -0.102); force (1.959, 4.179, 2.369); work (0.255)
C3: at (-0.863, -0.056, 0.936); moved by (0.073, -0.016, -0.096); force (-1.499, 0.517, 2.568); work (0.182)
C4: at (-0.841, -0.237, -0.456); moved by (-0.092, 0.021, -0.022); force (1.958, 3.555, -2.606); work (0.024)
N5: at (0.532, -0.265, -0.816); moved by (-0.128, 0.054, -0.018); force (4.607, -1.854, -1.223); work (0.334)
C6: at (0.846, -0.351, -2.298); moved by (0.054, -0.026, -0.054); force (-5.287, 2.525, 1.481); work (0.216)
C7: at (1.305, -1.454, -0.213); moved by (0.014, 0.048, 0.019); force (-1.930, -0.813, -4.431); work (0.075)
N8: at (-1.413, -0.910, 1.672); moved by (0.087, 0.046, -0.052); force (-2.160, -2.624, 1.785); work (0.201)
O9: at (-1.652, -0.592, 3.083); moved by (-0.026, 0.072, 0.007); force (1.064, 0.134, -2.003); work (0.016)
H10: at (0.517, 1.917, 0.073); moved by (-0.021, -0.064, -0.006); force (0.204, 1.090, 0.280); work (0.038)
H11: at (-1.073, 2.530, 0.458); moved by (0.043, -0.065, 0.074); force (-0.256, 0.855, -0.082); work (0.036)
H12: at (0.254, 2.979, 1.478); moved by (0.061, 0.008, -0.042); force (1.728, 2.616, 3.178); work (0.004)
H13: at (-1.290, -1.093, -0.704); moved by (0.004, 0.084, -0.017); force (-2.428, -3.249, -1.083); work (0.132)
H14: at (-1.241, 0.676, -1.019); moved by (-0.034, 0.113, -0.028); force (-0.069, -1.288, 0.794); work (0.083)
H15: at (0.300, 0.655, -2.674); moved by (-0.052, 0.074, -0.013); force (1.657, -2.329, 0.041); work (0.130)
H16: at (1.860, -0.407, -2.417); moved by (0.013, -0.058, 0.094); force (2.407, 0.365, -0.447); work (0.016)
H17: at (0.374, -1.238, -2.751); moved by (0.075, -0.044, -0.046); force (-0.027, 0.234, -0.033); work (0.005)
H18: at (2.372, -1.421, -0.462); moved by (0.022, 0.073, 0.015); force (-0.460, 0.204, -0.111); work (-0.002)
H19: at (1.175, -1.501, 0.783); moved by (-0.009, 0.001, -0.068); force (-0.378, 0.031, 3.472); work (0.116)
H20: at (0.822, -2.465, -0.642); moved by (-0.024, -0.035, -0.022); force (1.139, 1.869, 0.718); work (0.054)
H21: at (-1.194, 0.256, 3.211); moved by (0.058, 0.037, 0.004); force (-0.097, -0.109, -0.005); work (0.005)

Sum of the work: 2.303 eV. Energy above the relaxed shape: 2.283 eV

C=CCCC(=O)C[C@@H](C)O

C1: at (-2.507, 3.510, 0.492); moved by (-0.003, -0.315, -0.075); force (-4.083, 11.838, 5.286); work (2.057)
C2: at (-1.522, 3.271, -0.143); moved by (0.000, 0.000, 0.000); force (7.414, -4.755, -5.478); work (0.000)
C3: at (-1.464, 1.825, -0.521); moved by (0.000, 0.000, 0.000); force (1.049, -0.841, -0.790); work (0.000)
C4: at (-0.231, 1.146, 0.058); moved by (0.000, 0.000, 0.000); force (-0.063, -0.110, -0.101); work (0.000)
C5: at (-0.096, -0.305, -0.339); moved by (0.000, 0.000, 0.000); force (0.076, 0.004, 0.071); work (0.000)
O6: at (-0.888, -0.837, -1.091); moved by (0.000, 0.000, 0.000); force (-0.027, -0.013, -0.022); work (0.000)
C7: at (1.069, -1.063, 0.256); moved by (0.000, 0.000, 0.000); force (-0.009, -0.038, -0.002); work (0.000)
C8: at (1.236, -2.465, -0.314); moved by (0.000, 0.000, 0.000); force (0.005, 0.018, 0.042); work (0.000)
C9: at (2.425, -3.172, 0.297); moved by (0.000, 0.000, 0.000); force (-0.028, 0.001, 0.018); work (0.000)
O10: at (0.091, -3.254, -0.041); moved by (0.000, 0.000, 0.000); force (0.001, 0.010, -0.019); work (0.000)
H11: at (-3.347, 3.238, 0.908); moved by (0.000, 0.000, 0.000); force (-3.800, -2.725, 1.527); work (0.000)
H12: at (-2.496, 4.876, 0.816); moved by (0.000, 0.000, 0.000); force (-0.286, -3.552, -0.683); work (0.000)
H13: at (-0.693, 3.891, -0.468); moved by (0.000, 0.000, 0.000); force (-0.383, 0.241, 0.270); work (0.000)
H14: at (-2.362, 1.312, -0.175); moved by (0.000, 0.000, 0.000); force (0.062, 0.022, -0.033); work (0.000)
H15: at (-1.444, 1.719, -1.607); moved by (0.000, 0.000, 0.000); force (0.019, -0.106, -0.055); work (0.000)
H16: at (-0.233, 1.198, 1.150); moved by (0.000, 0.000, 0.000); force (0.005, 0.002, 0.024); work (0.000)
H17: at (0.681, 1.661, -0.257); moved by (0.000, 0.000, 0.000); force (0.022, 0.008, -0.007); work (0.000)
H18: at (0.912, -1.128, 1.337); moved by (0.000, 0.000, 0.000); force (-0.001, 0.007, -0.017); work (0.000)
H19: at (1.978, -0.473, 0.108); moved by (0.000, 0.000, 0.000); force (0.003, 0.005, 0.003); work (0.000)
H20: at (1.375, -2.383, -1.397); moved by (0.000, 0.000, 0.000); force (0.006, -0.005, -0.020); work (0.000)
H21: at (2.521, -4.170, -0.124); moved by (0.000, 0.000, 0.000); force (0.000, -0.004, -0.002); work (0.000)
H22: at (3.344, -2.620, 0.108); moved by (0.000, 0.000, 0.000); force (0.007, 0.001, -0.003); work (0.000)
H23: at (2.286, -3.266, 1.374); moved by (0.000, 0.000, 0.000); force (0.007, 0.000, -0.019); work (0.000)
H24: at (-0.639, -2.826, -0.501); moved by (0.000, 0.000, 0.000); force (0.007, -0.010, 0.009); work (0.000)

Sum of the work: 2.057 eV. Energy above the relaxed shape: 2.551 eV

C[Si](C)(C)/C=C/[C@@H]1C[C@@H]1CC(=O)O

C1: at (2.367, 1.397, -1.446); moved by (-0.013, 0.026, 0.065); force (-1.381, -0.896, -0.901); work (0.032)
Si2: at (2.149, 0.704, 0.142); moved by (0.035, 0.109, -0.027); force (-1.856, -3.335, 3.327); work (0.259)
C3: at (3.350, 1.217, 1.459); moved by (0.023, -0.107, 0.070); force (1.047, 6.781, -9.890); work (0.697)
C4: at (2.263, -1.246, -0.039); moved by (-0.081, 0.007, -0.080); force (4.328, 1.397, 3.931); work (0.328)
C5: at (0.349, 1.020, 0.797); moved by (-0.023, 0.063, 0.085); force (1.426, -5.769, -1.268); work (0.252)
C6: at (-0.588, 0.011, 0.861); moved by (-0.030, 0.006, -0.019); force (0.824, 1.218, 0.748); work (0.016)
C7: at (-2.047, 0.243, 1.167); moved by (-0.066, -0.009, -0.003); force (5.049, 0.827, 2.659); work (0.174)
C8: at (-2.881, -0.959, 1.990); moved by (-0.037, -0.125, 0.225); force (0.739, 6.111, -5.463); work (1.010)
C9: at (-2.978, -0.439, 0.466); moved by (0.052, 0.013, 0.137); force (-5.105, -1.453, -4.822); work (0.472)
C10: at (-2.625, -1.324, -0.825); moved by (-0.027, 0.076, -0.059); force (2.742, -3.401, 5.531); work (0.329)
C11: at (-1.868, -0.720, -1.885); moved by (-0.025, -0.001, -0.008); force (2.817, 3.015, -3.155); work (0.024)
O12: at (-0.796, -1.045, -2.392); moved by (0.016, 0.061, -0.029); force (-1.801, -0.445, 1.157); work (0.045)
O13: at (-2.403, 0.497, -2.345); moved by (0.063, 0.096, -0.047); force (-3.211, -2.830, 4.688); work (0.347)
H14: at (2.299, 2.398, -1.577); moved by (0.082, -0.051, -0.096); force (-1.099, 3.403, 0.033); work (0.133)
H15: at (3.364, 1.326, -1.686); moved by (-0.033, 0.129, 0.182); force (2.343, -1.348, -1.267); work (0.241)
H16: at (1.615, 0.907, -2.073); moved by (-0.074, -0.036, 0.165); force (0.684, -0.072, -0.400); work (0.057)
H17: at (3.303, 2.405, 1.364); moved by (0.121, 0.005, -0.126); force (-0.154, -2.207, 1.037); work (0.080)
H18: at (3.229, 0.838, 2.287); moved by (0.021, -0.040, -0.090); force (-1.138, -3.426, 8.527); work (0.327)
H19: at (4.324, 1.081, 1.023); moved by (-0.032, -0.076, -0.043); force (0.707, -0.564, 0.176); work (-0.006)
H20: at (3.343, -1.612, -0.289); moved by (-0.014, -0.126, 0.004); force (-1.982, 0.651, 0.051); work (0.027)
H21: at (1.558, -1.605, -0.636); moved by (-0.091, 0.076, 0.046); force (-2.689, -1.584, -3.122); work (0.010)
H22: at (2.048, -1.752, 0.961); moved by (-0.143, -0.005, -0.041); force (0.327, 0.848, -0.915); work (0.007)
H23: at (0.150, 1.984, 0.702); moved by (0.103, -0.005, -0.138); force (-1.776, 4.285, 0.386); work (0.129)
H24: at (-0.266, -1.031, 0.735); moved by (0.007, 0.005, -0.017); force (-0.045, 0.457, 0.124); work (0.000)
H25: at (-2.146, 1.306, 1.366); moved by (0.076, 0.036, -0.081); force (-0.710, -0.257, 0.492); work (0.052)
H26: at (-3.611, -0.471, 2.503); moved by (-0.011, 0.076, 0.024); force (-1.870, -0.100, 2.095); work (-0.032)
H27: at (-2.414, -1.808, 1.824); moved by (-0.053, -0.028, -0.140); force (1.805, -4.172, 1.000); work (0.059)
H28: at (-3.803, 0.228, 0.096); moved by (0.094, 0.081, 0.003); force (0.202, -0.895, 1.021); work (0.025)
H29: at (-3.367, -1.994, -1.155); moved by (0.109, -0.118, 0.051); force (-1.535, -0.045, -0.557); work (0.095)
H30: at (-1.875, -2.241, -0.322); moved by (0.079, -0.051, 0.065); force (-1.570, 2.532, -1.646); work (0.180)
H31: at (-1.916, 0.779, -3.035); moved by (-0.003, 0.010, -0.037); force (2.881, 1.273, -3.577); work (-0.068)

Sum of the work: 5.302 eV. Energy above the relaxed shape: 5.480 eV

CC(=O)O[C@@H]1CC[C@@H](C#N)C1

C1: at (0.849, -2.867, 1.541); moved by (-0.132, -0.034, -0.038); force (7.083, -4.244, 3.042); work (0.453)
C2: at (-0.194, -2.176, 0.994); moved by (-0.028, -0.070, 0.050); force (-4.259, -0.762, -3.124); work (-0.008)
O3: at (-1.228, -2.654, 0.495); moved by (-0.039, -0.045, -0.065); force (1.566, 0.752, 1.271); work (0.089)
O4: at (0.138, -0.930, 0.929); moved by (0.045, -0.145, 0.077); force (-2.426, 3.897, -0.161); work (0.343)
C5: at (-1.009, -0.116, 0.401); moved by (-0.059, -0.131, 0.145); force (2.500, 3.383, -3.322); work (0.536)
C6: at (-0.789, -0.028, -1.169); moved by (0.085, 0.030, 0.094); force (-5.973, -4.288, -1.428); work (0.385)
C7: at (0.307, 0.884, -1.603); moved by (0.037, -0.013, 0.059); force (-2.506, 1.695, -4.056); work (0.177)
C8: at (0.429, 1.771, -0.398); moved by (-0.154, 0.045, -0.012); force (7.681, -4.088, 0.490); work (0.686)
C9: at (0.749, 3.078, -0.662); moved by (-0.027, -0.069, -0.005); force (0.196, 7.665, -0.890); work (0.265)
N10: at (0.842, 4.265, -0.831); moved by (-0.062, -0.011, 0.050); force (-0.074, -4.302, 0.491); work (-0.038)
C11: at (-0.608, 1.471, 0.500); moved by (-0.011, 0.015, -0.063); force (-2.110, -2.935, 6.777); work (0.224)
H12: at (0.741, -3.967, 1.641); moved by (0.012, -0.086, -0.042); force (-0.497, 0.827, 0.055); work (0.040)
H13: at (1.292, -2.469, 2.512); moved by (0.092, -0.071, -0.040); force (-1.315, -0.323, -0.856); work (0.032)
H14: at (1.870, -2.810, 0.988); moved by (0.001, -0.088, 0.028); force (-1.957, 0.288, 0.013); work (0.013)
H15: at (-2.042, -0.403, 0.709); moved by (-0.134, -0.095, 0.054); force (1.352, 0.052, 0.024); work (0.092)
H16: at (-0.950, -1.163, -1.556); moved by (-0.219, -0.086, 0.053); force (1.270, 2.595, 0.365); work (0.241)
H17: at (-1.851, 0.407, -1.589); moved by (-0.027, 0.113, 0.078); force (2.375, -0.826, 1.173); work (0.033)
H18: at (-0.144, 1.636, -2.572); moved by (-0.119, 0.089, -0.090); force (1.292, -2.310, 2.601); work (0.297)
H19: at (1.142, 0.360, -2.052); moved by (-0.016, 0.004, -0.073); force (0.499, 0.344, 0.563); work (0.024)
H20: at (1.514, 1.310, 0.073); moved by (0.019, -0.041, -0.003); force (-2.553, 1.226, -0.704); work (0.048)
H21: at (-1.411, 2.047, 0.190); moved by (0.032, -0.043, -0.108); force (-2.230, 0.805, -0.077); work (0.049)
H22: at (-0.441, 1.611, 1.652); moved by (-0.092, -0.011, 0.044); force (0.089, 0.550, -2.250); work (0.057)

Sum of the work: 4.038 eV. Energy above the relaxed shape: 4.176 eV

C=CC[C@@H]1N[C@H]1C(=C)C

C1: at (0.551, 3.444, -0.793); moved by (-0.008, 0.004, 0.015); force (0.784, 1.919, -2.094); work (0.015)
C2: at (0.746, 2.302, -0.229); moved by (-0.015, 0.023, -0.043); force (1.353, -3.403, 1.828); work (0.089)
C3: at (-0.117, 1.735, 0.894); moved by (-0.001, -0.001, -0.006); force (0.849, 0.617, 0.494); work (0.002)
C4: at (-0.742, 0.451, 0.501); moved by (0.018, 0.015, 0.008); force (-1.222, -1.070, -1.209); work (0.024)
N5: at (-1.265, -0.507, 1.495); moved by (-0.011, -0.012, -0.020); force (1.028, 0.681, 1.660); work (0.026)
C6: at (-0.043, -0.858, 0.743); moved by (0.018, -0.005, 0.008); force (-1.642, -0.442, -1.219); work (0.019)
C7: at (-0.165, -2.022, -0.234); moved by (0.000, -0.035, -0.015); force (2.808, 3.082, 0.877); work (0.061)
C8: at (-1.207, -2.762, -0.292); moved by (0.036, 0.006, -0.024); force (-3.929, -1.867, 0.884); work (0.087)
C9: at (1.019, -2.139, -1.117); moved by (0.004, 0.009, 0.013); force (-0.290, -0.019, -1.788); work (0.012)
H10: at (-0.261, 4.064, -0.527); moved by (0.010, -0.016, 0.013); force (-0.791, 0.558, 0.277); work (0.007)
H11: at (1.205, 3.821, -1.597); moved by (-0.011, 0.042, -0.002); force (-0.366, -0.265, 0.537); work (0.004)
H12: at (1.642, 1.641, -0.471); moved by (0.044, -0.014, 0.010); force (-1.250, 0.976, 0.052); work (0.034)
H13: at (0.503, 1.564, 1.806); moved by (0.025, 0.007, 0.004); force (-0.163, 0.034, -0.597); work (0.003)
H14: at (-0.865, 2.464, 1.213); moved by (0.019, -0.006, 0.058); force (-0.115, 0.028, -0.240); work (0.008)
H15: at (-1.446, 0.507, -0.387); moved by (-0.046, 0.025, -0.008); force (1.078, -0.109, 0.997); work (0.030)
H16: at (-0.953, -0.191, 2.456); moved by (0.015, -0.023, 0.024); force (-0.580, -0.413, -1.353); work (0.016)
H17: at (0.895, -0.795, 1.234); moved by (-0.003, -0.031, -0.004); force (0.747, 0.111, 0.524); work (0.004)
H18: at (-2.051, -2.594, 0.434); moved by (0.017, 0.011, 0.023); force (0.987, -0.168, -0.918); work (0.003)
H19: at (-1.326, -3.572, -1.002); moved by (-0.014, 0.001, -0.016); force (0.130, 0.082, 0.003); work (0.001)
H20: at (0.879, -2.970, -1.819); moved by (0.009, 0.009, -0.002); force (-0.016, 0.187, 0.045); work (-0.001)
H21: at (1.186, -1.222, -1.735); moved by (0.007, 0.018, -0.021); force (-0.133, -0.573, 0.603); work (0.012)
H22: at (1.918, -2.364, -0.593); moved by (-0.008, -0.034, -0.036); force (0.734, 0.054, 0.634); work (0.015)

Sum of the work: 0.471 eV. Energy above the relaxed shape: 0.472 eV